Distorted molecules: calculated positions (Å), displacements from the relaxed shape (Å), forces (eV/Å, ±0.009) and work on the way back, half of force times distance (eV); atoms in the order of the SMILES, hydrogens last

## C[C@@H](CCC1CC1)OP(=O)(O)O

27
positions, displacements, forces, work
C -0.949 -2.049 2.065 -0.054 -0.065 0.153 -4.094 5.256 -8.037 0.675
C -0.285 -0.760 1.148 -0.138 0.188 0.041 2.359 -7.696 -3.845 0.965
C -1.135 -0.492 -0.107 -0.241 -0.004 0.019 4.210 14.935 7.202 0.469
C -0.364 0.605 -1.108 -0.242 0.089 -0.135 6.683 -5.434 8.094 1.597
C -0.841 0.756 -2.359 0.030 -0.142 -0.139 -7.929 9.500 1.321 0.885
C -0.864 0.092 -3.510 -0.079 0.087 -0.085 5.629 -6.084 -2.865 0.365
C -0.145 1.496 -3.507 -0.037 0.145 -0.077 7.416 -12.601 10.145 1.441
O 0.138 0.274 1.796 0.085 0.058 -0.166 -1.396 2.786 2.791 0.210
P 1.482 0.592 2.521 -0.019 0.015 0.100 -3.315 0.669 -0.539 -0.010
O 2.403 0.805 1.510 -0.115 0.040 0.116 5.250 1.243 -3.917 0.504
O 1.083 1.843 3.328 -0.158 0.003 -0.004 1.689 3.694 -0.440 0.127
O 1.778 -0.520 3.475 -0.044 0.059 0.019 3.548 -3.895 2.860 0.166
H -0.267 -2.211 2.696 0.071 0.039 -0.110 4.352 -1.643 5.561 0.183
H -1.882 -1.519 2.166 -0.015 0.074 -0.042 -0.447 -0.419 1.824 0.050
H -1.169 -2.772 1.303 -0.121 0.109 -0.009 0.439 -0.773 0.010 0.069
H 0.901 -1.434 0.548 0.065 -0.109 -0.267 -2.828 1.719 1.511 0.387
H -1.133 -1.222 -0.542 -0.011 0.150 0.186 -1.127 -14.322 -8.313 1.841
H -1.994 -0.056 0.251 -0.144 0.006 0.062 -2.558 0.680 0.206 -0.193
H 0.760 0.046 -1.206 -0.086 -0.043 0.046 -2.325 0.393 -0.276 -0.085
H 0.178 1.203 -0.301 0.083 -0.202 0.078 -1.700 1.336 -1.859 0.278
H -2.006 1.326 -2.125 -0.178 -0.052 -0.069 2.664 -1.275 -0.976 0.170
H -0.101 -0.905 -3.342 0.053 -0.035 0.005 -1.646 2.567 -1.102 0.091
H -1.672 -0.247 -4.063 -0.010 -0.126 -0.022 -1.534 0.209 -0.910 -0.005
H -0.408 2.097 -4.078 0.125 -0.031 -0.032 -4.715 10.041 -8.486 0.315
H 1.051 1.396 -3.252 0.082 0.027 0.101 -3.097 0.321 -1.273 0.187
H 1.626 2.636 2.873 0.052 0.001 -0.034 -1.970 -2.598 1.647 0.081
H 2.779 -0.865 3.512 0.009 -0.168 -0.041 -3.559 1.392 -0.336 0.126

Sum of the work: 10.891 eV. Energy above the relaxed shape: 11.281 eV

## Cc1ccc(C=N)cc1

18
positions, displacements, forces, work
C 2.895 -0.196 0.674 -0.024 -0.027 0.029 1.178 2.318 -2.689 0.084
C 1.469 -0.062 0.331 0.008 0.036 0.037 -1.336 -3.218 -2.383 0.107
C 0.796 -1.174 -0.514 -0.060 -0.068 -0.062 7.039 2.677 3.521 0.411
C -0.452 -1.128 -0.739 0.048 -0.077 0.013 -6.004 2.734 -0.263 0.251
C -1.267 0.023 -0.315 0.013 0.007 -0.003 0.042 -1.575 -0.197 0.005
C -2.750 0.011 -0.636 -0.039 -0.044 0.008 1.152 2.943 0.938 0.083
N -3.496 1.040 -0.321 -0.026 0.033 -0.057 1.399 -1.781 0.067 0.049
C -0.631 0.991 0.424 0.048 -0.042 -0.010 -3.420 2.934 0.038 0.144
C 0.710 0.985 0.719 0.037 0.013 -0.010 -0.279 -1.826 -0.812 0.013
H 3.298 0.860 0.776 -0.048 0.034 0.022 -0.106 -1.290 -0.006 0.019
H 3.493 -0.719 -0.117 0.012 -0.017 0.003 -0.585 0.478 0.627 0.007
H 3.040 -0.689 1.559 -0.023 0.007 -0.030 0.362 -1.268 2.299 0.043
H 1.494 -1.925 -0.806 0.043 0.015 -0.003 0.006 -0.652 -0.369 0.004
H -0.978 -1.820 -1.307 -0.020 0.022 0.027 -0.632 -1.488 -0.958 0.023
H -3.076 -0.806 -1.231 -0.003 -0.017 0.007 -0.501 -0.900 -0.240 -0.008
H -4.452 0.829 -0.548 -0.033 -0.025 0.043 -0.531 0.035 -0.407 0.000
H -1.262 1.940 0.726 0.026 0.078 -0.039 1.199 -2.121 -0.531 0.057
H 1.124 1.737 1.269 -0.007 -0.031 -0.032 1.016 2.002 1.363 0.056

Sum of the work: 1.351 eV. Energy above the relaxed shape: 1.368 eV

## O=C/C=C(/O)C[SiH3]

15
positions, displacements, forces, work
O 0.415 -1.608 1.645 -0.025 -0.066 -0.028 -4.368 1.875 7.457 0.112
C 0.926 -1.834 0.677 -0.016 0.027 0.069 7.293 -3.226 -10.017 0.447
C 0.864 -1.254 -0.718 0.186 -0.001 -0.033 -5.985 3.229 6.449 0.665
C -0.103 -0.372 -1.013 0.129 -0.100 -0.116 -2.223 3.286 6.180 0.666
O -0.319 0.428 -2.031 0.107 0.167 0.093 1.877 -2.351 -3.514 0.259
C -1.007 0.290 0.230 0.080 -0.078 0.106 -1.379 -0.239 -5.999 0.364
Si -0.138 1.665 0.955 0.054 -0.143 0.002 0.212 3.108 -0.231 0.217
H 1.829 -2.582 0.513 0.154 0.102 -0.066 -1.143 0.335 1.279 0.113
H 1.252 -1.538 -1.510 0.005 0.096 0.015 5.015 -3.738 -6.497 0.216
H 0.238 -0.066 -2.727 0.057 0.083 0.020 -1.169 1.835 0.447 -0.047
H -1.902 0.869 -0.485 0.091 0.127 -0.132 1.987 -1.947 2.405 0.192
H -1.294 -0.540 0.820 0.037 -0.195 -0.088 -0.856 -0.218 0.776 0.029
H 0.090 2.858 -0.017 0.034 -0.006 0.030 0.052 -1.253 0.222 -0.008
H 1.098 1.333 1.561 0.005 -0.020 0.053 1.081 -0.406 0.476 -0.019
H -0.931 2.456 1.891 0.120 0.110 -0.133 -0.393 -0.289 0.563 0.077

Sum of the work: 3.281 eV. Energy above the relaxed shape: 3.289 eV

## C=C(C)[C@@H](O)/C=C/C(=O)S

20
positions, displacements, forces, work
C -0.858 2.959 -0.327 0.018 0.138 -0.046 3.928 -6.553 3.657 0.501
C -0.203 1.737 0.095 0.008 0.001 -0.022 -2.294 3.468 0.194 0.010
C 0.074 1.511 1.584 -0.060 0.052 0.036 4.196 -1.940 -4.172 0.251
C 0.228 0.631 -0.865 -0.017 -0.082 0.037 0.486 3.745 -1.118 0.178
O 1.616 0.556 -0.895 -0.044 -0.031 0.017 2.311 0.657 -0.035 0.061
C -0.371 -0.625 -0.632 -0.023 0.002 -0.016 -0.863 -5.288 1.639 0.008
C 0.368 -1.824 -0.375 0.009 -0.094 -0.008 -0.965 5.102 -1.254 0.239
C -0.283 -3.039 -0.108 0.055 -0.035 -0.026 -6.098 -0.684 0.819 0.166
O -1.592 -3.126 -0.048 -0.056 0.021 0.007 5.002 -0.167 -0.383 0.143
S 0.800 -4.316 0.300 -0.002 0.027 0.073 -0.132 -0.994 -0.024 0.014
H -1.234 3.538 0.425 -0.024 -0.028 -0.002 -0.788 1.825 1.382 0.017
H -1.115 2.939 -1.274 -0.007 -0.046 0.052 -1.338 0.797 -4.464 0.130
H 1.241 1.356 1.615 0.037 0.071 -0.045 -2.141 -0.056 0.371 0.050
H -0.126 2.315 2.136 0.031 0.024 -0.049 -1.087 3.098 2.188 0.033
H -0.416 0.639 1.876 -0.044 0.080 -0.023 -0.636 -1.403 0.850 0.052
H -0.091 0.939 -1.871 0.022 -0.093 0.017 -0.359 0.147 -0.038 0.011
H 2.056 1.435 -1.077 0.032 -0.025 0.003 -1.290 -1.492 0.332 0.001
H -1.519 -0.644 -0.603 -0.089 0.039 0.002 1.922 -0.177 -0.071 0.089
H 1.449 -1.739 -0.393 0.009 -0.020 -0.023 -0.131 -0.161 0.018 -0.001
H -0.199 -5.220 0.368 -0.030 0.022 -0.055 0.282 0.075 0.112 0.006

Sum of the work: 1.963 eV. Energy above the relaxed shape: 2.053 eV

## C=C/C=C(/CCl)C(=O)Cl

15
positions, displacements, forces, work
C -2.365 -0.207 -1.653 0.000 0.000 0.000 0.026 -0.039 0.012 0.000
C -1.514 0.325 -0.766 0.000 0.000 0.000 0.068 -0.059 0.025 0.000
C -0.280 -0.355 -0.423 0.000 0.000 0.000 -0.297 0.276 -0.060 0.000
C 0.684 0.038 0.436 0.000 0.000 0.000 0.956 0.115 0.204 0.000
C 1.908 -0.793 0.625 0.000 0.000 0.000 0.097 0.073 0.177 0.000
Cl 1.971 -1.460 2.290 0.000 0.000 0.000 -0.047 0.042 -0.085 0.000
C 0.541 1.300 1.203 0.000 0.000 0.000 -1.163 1.000 0.620 0.000
O -0.472 1.822 1.539 0.000 0.000 0.000 2.607 -0.378 -0.321 0.000
Cl 2.567 2.316 1.708 0.468 0.235 0.117 -2.242 -1.241 -0.642 0.708
H -3.286 0.290 -1.915 0.000 0.000 0.000 -0.014 0.012 -0.006 0.000
H -2.156 -1.157 -2.130 0.000 0.000 0.000 -0.004 0.031 0.008 0.000
H -1.739 1.265 -0.286 0.000 0.000 0.000 -0.020 0.025 -0.020 0.000
H -0.106 -1.287 -0.951 0.000 0.000 0.000 0.046 0.010 0.075 0.000
H 1.898 -1.640 -0.053 0.000 0.000 0.000 -0.025 0.010 -0.018 0.000
H 2.820 -0.223 0.493 0.000 0.000 0.000 0.013 0.123 0.033 0.000

Sum of the work: 0.708 eV. Energy above the relaxed shape: 1.060 eV